Calculated reaction energies (isolated molecules, 298.15 K, ±0.9 kcal/mol)

reaction                                                                                                             ΔH (kcal/mol)  Gibbs energy of reaction (kcal/mol)
CCc1ccc(C#N)cc1N=C(Cl)c1cnsn1 + chlorine (ClCl) ⇌ CC(Cl)c1ccc(C#N)cc1N=C(Cl)c1cnsn1 + hydrogen chloride (Cl)         -28.8          -27.9
CCc1ccc(C#N)cc1N=C(Cl)c1cnsn1 + chlorine (ClCl) ⇌ CCc1c(Cl)cc(C#N)cc1N=C(Cl)c1cnsn1 + hydrogen chloride (Cl)         -28.1          -27.3
Sc1cccc2cc(-c3ccccc3)[nH]c12 + chlorine (ClCl) ⇌ Sc1cccc2cc(-c3ccccc3Cl)[nH]c12 + hydrogen chloride (Cl)             -27.8          -26.9
Sc1cccc2cc(-c3ccccc3)[nH]c12 + nitric acid (O[N+](=O)[O-]) ⇌ O=[N+]([O-])c1c(-c2ccccc2)[nH]c2c(S)cccc12 + water (O)  -28.2          -26.6
CCc1cnc(OC)nc1C=NO + methane (C) ⇌ C=NO + CCc1cnc(OC)nc1C                                                            5.5            3.1
CCc1cnc(OC)nc1C=NO + chlorine (ClCl) ⇌ CCc1c(Cl)nc(OC)nc1C=NO + hydrogen chloride (Cl)                               -30.6          -29.9
NC(=O)C1CCCC1Cl + methane (C) ⇌ CC1CCCC1Cl + formamide (NC=O)                                                        8.5            6.2
NC(=O)C1CCCC1Cl + chlorine (ClCl) ⇌ NC(=O)C1C(Cl)CCC1Cl + hydrogen chloride (Cl)                                     -30.2          -29.4